Calculated positions (Å), molecules relaxed and distorted. Atoms in the order of the SMILES, hydrogens last

## CC(C)/C=C\C=C\C(F)F

0.421 eV higher:
C1: at (1.090, 1.063, -2.379)
C2: at (0.819, 1.126, -0.874)
C3: at (1.502, 2.328, -0.254)
C4: at (-0.621, 1.126, -0.547)
C5: at (-1.264, 0.236, 0.165)
C6: at (-0.761, -1.026, 0.765)
C7: at (-1.482, -1.894, 1.417)
C8: at (-0.924, -3.116, 2.061)
F9: at (-1.135, -3.126, 3.382)
F10: at (-1.491, -4.241, 1.552)
H11: at (0.621, 1.953, -2.826)
H12: at (0.636, 0.171, -2.799)
H13: at (2.125, 1.097, -2.650)
H14: at (1.340, 0.210, -0.438)
H15: at (1.478, 2.354, 0.867)
H16: at (1.070, 3.251, -0.613)
H17: at (2.620, 2.399, -0.454)
H18: at (-1.128, 1.962, -0.893)
H19: at (-2.330, 0.380, 0.318)
H20: at (0.362, -1.209, 0.698)
H21: at (-2.545, -1.763, 1.588)
H22: at (0.149, -3.237, 1.893)

Relaxed:
C1: at (1.073, 1.081, -2.358)
C2: at (0.870, 1.106, -0.844)
C3: at (1.533, 2.340, -0.236)
C4: at (-0.594, 1.106, -0.526)
C5: at (-1.291, 0.193, 0.168)
C6: at (-0.751, -1.014, 0.769)
C7: at (-1.498, -1.895, 1.445)
C8: at (-0.914, -3.117, 2.045)
F9: at (-1.142, -3.144, 3.388)
F10: at (-1.513, -4.231, 1.538)
H11: at (0.603, 1.952, -2.818)
H12: at (0.634, 0.188, -2.801)
H13: at (2.135, 1.104, -2.604)
H14: at (1.342, 0.218, -0.420)
H15: at (1.431, 2.351, 0.848)
H16: at (1.073, 3.249, -0.627)
H17: at (2.595, 2.369, -0.484)
H18: at (-1.139, 1.961, -0.916)
H19: at (-2.354, 0.353, 0.304)
H20: at (0.310, -1.209, 0.664)
H21: at (-2.563, -1.757, 1.582)
H22: at (0.159, -3.207, 1.883)

## C=C(CO/C=C\CC)CC(=O)O

Relaxed:
C1: at (-2.043, 1.139, -2.241)
C2: at (-1.214, 1.145, -1.198)
C3: at (-1.723, 1.289, 0.210)
O4: at (-1.052, 0.403, 1.101)
C5: at (-1.322, -0.915, 0.872)
C6: at (-0.464, -1.879, 1.203)
C7: at (0.896, -1.652, 1.788)
C8: at (1.984, -2.382, 1.006)
C9: at (0.268, 0.976, -1.356)
C10: at (1.072, 2.090, -0.740)
O11: at (0.649, 3.152, -0.366)
O12: at (2.379, 1.762, -0.667)
H13: at (-1.674, 1.073, -3.255)
H14: at (-3.113, 1.211, -2.104)
H15: at (-1.508, 2.287, 0.585)
H16: at (-2.802, 1.116, 0.242)
H17: at (-2.290, -1.124, 0.429)
H18: at (-0.787, -2.898, 1.035)
H19: at (0.907, -1.995, 2.825)
H20: at (1.101, -0.582, 1.814)
H21: at (2.030, -2.024, -0.022)
H22: at (2.961, -2.233, 1.461)
H23: at (1.786, -3.454, 0.975)
H24: at (0.539, 0.923, -2.411)
H25: at (0.597, 0.041, -0.898)
H26: at (2.828, 2.529, -0.290)

0.442 eV higher:
C1: at (-2.043, 1.155, -2.256)
C2: at (-1.236, 1.156, -1.190)
C3: at (-1.745, 1.268, 0.233)
O4: at (-1.062, 0.368, 1.099)
C5: at (-1.301, -0.921, 0.867)
C6: at (-0.439, -1.863, 1.214)
C7: at (0.889, -1.664, 1.774)
C8: at (1.951, -2.368, 0.996)
C9: at (0.284, 0.966, -1.328)
C10: at (1.060, 2.116, -0.745)
O11: at (0.620, 3.176, -0.360)
O12: at (2.404, 1.725, -0.662)
H13: at (-1.685, 1.089, -3.253)
H14: at (-3.146, 1.184, -2.112)
H15: at (-1.510, 2.282, 0.560)
H16: at (-2.803, 1.090, 0.249)
H17: at (-2.273, -1.115, 0.434)
H18: at (-0.796, -2.908, 1.030)
H19: at (0.907, -1.971, 2.826)
H20: at (1.091, -0.583, 1.826)
H21: at (2.053, -2.031, -0.058)
H22: at (3.007, -2.238, 1.462)
H23: at (1.766, -3.420, 0.974)
H24: at (0.525, 0.948, -2.383)
H25: at (0.582, 0.058, -0.912)
H26: at (2.827, 2.536, -0.278)

## C#CC[C@@](N)(O)[S@@](C)=O

2.494 eV higher:
C1: at (-1.010, 1.610, 3.051)
C2: at (-0.800, 0.498, 2.331)
C3: at (-0.483, -0.568, 1.394)
C4: at (0.005, 0.015, 0.135)
N5: at (-0.963, 0.884, -0.480)
O6: at (1.201, 0.659, 0.316)
S7: at (0.329, -1.490, -0.983)
C8: at (0.470, -0.702, -2.540)
O9: at (1.585, -2.043, -0.361)
H10: at (-1.230, 2.337, 3.694)
H11: at (-1.294, -1.140, 1.193)
H12: at (0.250, -1.180, 1.859)
H13: at (-1.334, 1.546, 0.180)
H14: at (-0.629, 1.456, -1.288)
H15: at (1.985, -0.183, 0.112)
H16: at (1.361, 0.022, -2.401)
H17: at (-0.357, -0.361, -2.944)
H18: at (1.013, -1.496, -3.079)

Relaxed:
C1: at (-1.060, 1.491, 3.066)
C2: at (-0.799, 0.565, 2.341)
C3: at (-0.507, -0.522, 1.414)
C4: at (0.008, 0.010, 0.073)
N5: at (-0.963, 0.842, -0.552)
O6: at (1.253, 0.625, 0.191)
S7: at (0.300, -1.516, -0.965)
C8: at (0.591, -0.685, -2.527)
O9: at (1.647, -1.951, -0.479)
H10: at (-1.274, 2.297, 3.723)
H11: at (-1.409, -1.111, 1.238)
H12: at (0.252, -1.185, 1.831)
H13: at (-1.390, 1.447, 0.139)
H14: at (-0.519, 1.430, -1.243)
H15: at (1.906, -0.098, 0.233)
H16: at (1.327, 0.102, -2.374)
H17: at (-0.349, -0.298, -2.913)
H18: at (0.987, -1.445, -3.194)

## O=C[C@@H]1N[C@H]1C=O

0.276 eV higher:
O1: at (1.675, 1.838, 1.593)
C2: at (0.866, 0.949, 1.517)
C3: at (0.062, 0.675, 0.299)
N4: at (-1.171, -0.068, 0.533)
C5: at (-0.041, -0.820, -0.089)
C6: at (-0.190, -0.956, -1.604)
O7: at (-1.009, -0.370, -2.273)
H8: at (0.664, 0.263, 2.360)
H9: at (0.093, 1.421, -0.485)
H10: at (-1.845, 0.200, -0.181)
H11: at (0.416, -1.532, 0.435)
H12: at (0.520, -1.664, -2.060)

Relaxed:
O1: at (1.675, 1.838, 1.593)
C2: at (0.866, 0.949, 1.517)
C3: at (0.062, 0.675, 0.299)
N4: at (-1.171, -0.068, 0.533)
C5: at (-0.081, -0.757, -0.134)
C6: at (-0.190, -0.956, -1.604)
O7: at (-1.009, -0.370, -2.273)
H8: at (0.664, 0.263, 2.360)
H9: at (0.093, 1.421, -0.485)
H10: at (-1.845, 0.200, -0.181)
H11: at (0.416, -1.532, 0.435)
H12: at (0.520, -1.664, -2.060)

## C[C@@H](O)CC(=O)C[N+](=O)[O-]

4.480 eV higher:
C1: at (-1.231, -0.528, -2.513)
C2: at (0.129, -0.214, -1.574)
O3: at (0.545, 1.149, -2.019)
C4: at (-0.231, -0.026, -0.151)
C5: at (0.981, 0.209, 0.570)
O6: at (2.064, 0.491, 0.181)
C7: at (0.807, 0.116, 2.280)
N8: at (-0.378, -0.085, 2.823)
O9: at (-0.471, -1.328, 2.793)
O10: at (-1.347, 0.773, 2.746)
H11: at (-1.960, 0.310, -2.214)
H12: at (-0.945, -0.486, -3.462)
H13: at (-1.642, -1.504, -2.157)
H14: at (0.771, -0.839, -1.709)
H15: at (1.469, 1.399, -1.820)
H16: at (-0.643, -1.081, 0.383)
H17: at (-0.931, 0.663, 0.142)
H18: at (1.690, -0.343, 2.766)
H19: at (1.031, 1.362, 2.554)

Relaxed:
C1: at (-1.150, -0.454, -2.387)
C2: at (0.095, -0.127, -1.596)
O3: at (0.571, 1.124, -2.061)
C4: at (-0.204, -0.072, -0.104)
C5: at (1.009, 0.244, 0.723)
O6: at (2.098, 0.485, 0.255)
C7: at (0.888, 0.305, 2.246)
N8: at (-0.423, -0.197, 2.728)
O9: at (-0.521, -1.401, 2.909)
O10: at (-1.321, 0.619, 2.867)
H11: at (-1.906, 0.313, -2.224)
H12: at (-0.916, -0.484, -3.448)
H13: at (-1.558, -1.419, -2.088)
H14: at (0.855, -0.897, -1.769)
H15: at (1.427, 1.266, -1.646)
H16: at (-0.621, -1.021, 0.246)
H17: at (-0.960, 0.692, 0.100)
H18: at (1.662, -0.314, 2.686)
H19: at (0.977, 1.340, 2.562)

## CC#CC[C@@](N)(O)OC

0.473 eV higher:
C1: at (-2.279, -1.102, 2.481)
C2: at (-1.673, -0.533, 1.272)
C3: at (-1.210, -0.098, 0.264)
C4: at (-0.601, 0.475, -0.956)
C5: at (0.876, -0.011, -1.206)
N6: at (0.982, -1.412, -1.329)
O7: at (1.254, 0.634, -2.344)
O8: at (1.633, 0.269, -0.115)
C9: at (1.698, 1.575, 0.298)
H10: at (-3.284, -1.261, 2.359)
H11: at (-1.769, -2.052, 2.710)
H12: at (-2.066, -0.426, 3.303)
H13: at (-0.631, 1.521, -0.968)
H14: at (-1.174, 0.169, -1.850)
H15: at (0.845, -1.919, -0.456)
H16: at (0.253, -1.810, -2.008)
H17: at (2.027, 0.144, -2.640)
H18: at (2.526, 1.699, 1.034)
H19: at (1.791, 2.284, -0.509)
H20: at (0.750, 1.818, 0.836)

Relaxed:
C1: at (-2.232, -1.089, 2.480)
C2: at (-1.665, -0.542, 1.251)
C3: at (-1.201, -0.083, 0.237)
C4: at (-0.610, 0.453, -0.984)
C5: at (0.833, -0.033, -1.201)
N6: at (0.978, -1.453, -1.375)
O7: at (1.249, 0.616, -2.369)
O8: at (1.669, 0.249, -0.115)
C9: at (1.672, 1.600, 0.309)
H10: at (-3.298, -1.277, 2.363)
H11: at (-1.750, -2.028, 2.741)
H12: at (-2.099, -0.398, 3.310)
H13: at (-0.621, 1.543, -0.971)
H14: at (-1.187, 0.145, -1.855)
H15: at (0.865, -1.910, -0.481)
H16: at (0.267, -1.800, -2.005)
H17: at (2.066, 0.176, -2.626)
H18: at (2.516, 1.706, 0.982)
H19: at (1.797, 2.277, -0.536)
H20: at (0.756, 1.848, 0.849)